Distorted molecules, calculated positions (Å) and forces (kcal/mol/Å, ±0.2). Atoms in the order of the SMILES, hydrogens last

# CC[C@@H]1C(=O)OC[C@@H]1NC(C)=O

Energy above the relaxed shape: 4.3 kcal/mol

{"atoms": ["C", "C", "C", "C", "O", "O", "C", "C", "N", "C", "C", "O", "H", "H", "H", "H", "H", "H", "H", "H", "H", "H", "H", "H", "H"],
 "positions": [[2.006, -1.35, 1.268], [0.504, -1.591, 1.256], [-0.28, -0.307, 1.457], [-1.787, -0.505, 1.509], [-2.388, -1.476, 1.865], [-2.401, 0.619, 1.07], [-1.415, 1.605, 0.71], [-0.141, 0.812, 0.429], [-0.125, 0.287, -0.919], [0.154, 1.107, -1.97], [0.139, 0.458, -3.331], [0.424, 2.283, -1.804], [2.552, -2.284, 1.154], [2.306, -0.684, 0.459], [2.318, -0.895, 2.209], [0.217, -2.282, 2.048], [0.207, -2.073, 0.324], [-0.007, 0.123, 2.429], [-1.279, 2.291, 1.546], [-1.777, 2.146, -0.157], [0.742, 1.432, 0.568], [-0.451, -0.748, -1.112], [-0.345, 1.133, -4.031], [-0.37, -0.503, -3.336], [1.167, 0.314, -3.656]],
 "forces": [[0.1, 0.0, 0.1], [0.2, 0.8, 0.8], [0.9, 0.1, 0.9], [-0.5, 0.1, -0.3], [0.1, 0.0, -0.1], [0.2, -0.1, 0.3], [-0.6, 0.0, -0.6], [-0.5, -1.3, 0.1], [-21.4, -69.4, -12.2], [-1.6, -3.9, -2.1], [0.2, 0.9, 0.1], [0.5, 1.3, 0.9], [0.0, 0.0, -0.1], [-0.1, 0.0, -0.1], [-0.2, -0.1, -0.1], [-0.2, -0.1, 0.1], [0.0, -0.6, -0.3], [-0.1, -0.3, -0.5], [0.1, 0.1, 0.2], [0.2, -0.2, 0.1], [0.0, -0.3, -0.2], [22.6, 73.2, 13.3], [0.1, -0.2, 0.0], [-0.1, -0.1, -0.2], [0.2, 0.0, -0.2]]}

# C[Si](C)(C)CO[SiH2]CF

Energy above the relaxed shape: 6.6 kcal/mol

{"atoms": ["C", "Si", "C", "C", "C", "O", "Si", "C", "F", "H", "H", "H", "H", "H", "H", "H", "H", "H", "H", "H", "H", "H", "H", "H"],
 "positions": [[1.811, -1.986, -0.434], [0.12, -1.177, -0.48], [-1.188, -2.502, -0.767], [0.054, 0.159, -1.831], [-0.271, -0.351, 1.148], [0.772, 0.623, 1.366], [0.338, 2.152, 1.82], [-0.569, 3.087, 0.513], [-1.78, 2.434, 0.162], [2.078, -2.4, -1.383], [2.509, -1.208, -0.159], [1.85, -2.759, 0.331], [-1.009, -3.071, -1.738], [-2.188, -2.044, -0.9], [-1.241, -3.221, -0.001], [0.831, 0.861, -1.64], [0.187, -0.304, -2.812], [-0.934, 0.649, -1.809], [-1.288, 0.059, 1.176], [-0.228, -1.126, 1.997], [1.575, 2.894, 2.158], [-0.567, 2.097, 3.039], [-0.001, 3.074, -0.424], [-0.769, 4.103, 0.796]],
 "forces": [[-16.0, 12.7, 17.8], [-8.3, -9.2, -20.9], [-5.2, 15.0, -56.6], [-23.0, -28.1, 8.4], [6.6, -31.7, 29.0], [-10.1, 20.0, 5.3], [2.2, -18.4, 30.9], [-3.7, -18.4, -31.5], [2.8, 6.7, 10.0], [4.6, -6.0, -13.7], [10.3, 2.7, 0.4], [0.5, -1.8, -0.5], [-0.8, 16.3, 26.4], [9.1, -4.2, 4.8], [-1.2, -20.2, 25.1], [13.3, 16.4, -0.8], [1.7, 3.8, 1.4], [10.0, -1.0, -0.4], [4.5, 4.6, -1.0], [-0.7, 24.6, -23.8], [-2.4, -2.1, -3.9], [8.9, -0.6, -12.8], [3.2, 7.0, 4.0], [-6.2, 11.7, 2.3]]}

# COCC[C@@H](N)CN

Energy above the relaxed shape: 246.2 kcal/mol

{"atoms": ["C", "O", "C", "C", "C", "N", "C", "N", "H", "H", "H", "H", "H", "H", "H", "H", "H", "H", "H", "H", "H", "H"],
 "positions": [[-2.138, 2.458, 0.514], [-1.412, 1.363, 0.675], [-1.096, 1.012, -0.961], [-0.41, -0.318, -0.666], [0.93, -0.396, 0.08], [0.7, -0.236, 1.282], [1.946, -1.339, -0.451], [1.146, -2.7, -0.119], [-2.378, 2.782, 1.596], [-1.56, 3.534, 0.196], [-3.1, 2.272, -0.253], [-1.884, 0.933, -1.41], [-0.605, 1.707, -0.943], [-0.302, -0.526, -1.944], [-1.203, -1.239, -0.174], [1.624, 0.642, -0.573], [0.15, 0.233, 1.627], [1.557, -0.198, 1.861], [2.23, -1.39, -1.385], [2.883, -1.419, 0.074], [1.881, -3.59, -0.19], [0.892, -2.578, 0.822]],
 "forces": [[-57.1, 110.1, 22.3], [13.1, -36.8, -75.0], [5.3, -312.2, 254.0], [-39.7, -69.2, -111.0], [46.5, 102.2, -298.0], [327.2, -245.6, 88.4], [-71.1, -106.7, 145.8], [93.4, -47.5, -63.9], [-18.0, -8.5, -38.0], [-24.3, -65.4, -0.9], [48.7, 21.1, 51.3], [-198.4, -14.1, -110.7], [227.6, 300.7, -37.3], [7.7, -14.4, 77.8], [50.0, 69.7, -39.3], [-35.4, -21.3, 29.8], [-308.7, 252.9, 160.4], [-18.4, -6.3, -7.7], [6.8, 13.0, -117.7], [6.6, 16.9, 21.3], [-57.9, 68.4, 12.4], [-4.0, -6.9, 36.0]]}